## Enthalpies of homolysis (computed, gas phase, 298.15 K, ±0.02 eV)

### COc1cnccc1CO

bond	radicals formed	enthalpy of homolysis (eV)
C-H	COc1cnc[c]c1CO + hydrogen atom, [H]	4.916
C-H	COc1cn[c]cc1CO + hydrogen atom, [H]	4.660
C-H	COc1[c]nccc1CO + hydrogen atom, [H]	4.575
O-H	COc1cnccc1C[O] + hydrogen atom, [H]	4.541
C-O	methoxy radical, C[O] + OCc1[c]cncc1	4.415
C-C	COc1[c]ccnc1 + [CH2]O	4.301
C-H	[CH2]Oc1cnccc1CO + hydrogen atom, [H]	4.253
C-H	COc1cnccc1[CH]O + hydrogen atom, [H]	3.580
C-O	[CH2]c1ccncc1OC + hydroxyl radical, [OH]	3.533
C-O	methyl radical, [CH3] + [O]c1cnccc1CO	2.743

### COc1cnccc1Cc1ccccc1

bond	radicals formed	enthalpy of homolysis (eV)
C-H	COc1cnc[c]c1Cc1ccccc1 + hydrogen atom, [H]	4.901
C-H	COc1cnccc1Cc1cc[c]cc1 + hydrogen atom, [H]	4.897
C-H	COc1cnccc1Cc1[c]cccc1 + hydrogen atom, [H]	4.890
C-H	COc1cnccc1Cc1c[c]ccc1 + hydrogen atom, [H]	4.882
C-H	COc1cn[c]cc1Cc1ccccc1 + hydrogen atom, [H]	4.680
C-H	COc1[c]nccc1Cc1ccccc1 + hydrogen atom, [H]	4.572
C-O	methoxy radical, C[O] + [c]1cnccc1Cc1ccccc1	4.425
C-H	[CH2]Oc1cnccc1Cc1ccccc1 + hydrogen atom, [H]	4.251
C-C	COc1[c]ccnc1 + benzyl radical, [CH2]c1ccccc1	3.959
C-C	[CH2]c1ccncc1OC + phenyl radical, [c]1ccccc1	3.957
C-H	COc1cnccc1[CH]c1ccccc1 + hydrogen atom, [H]	3.632
C-O	methyl radical, [CH3] + [O]c1cnccc1Cc1ccccc1	2.764

### COc1cnccc1F

bond	radicals formed	enthalpy of homolysis (eV)
C-F	COc1[c]ccnc1 + fluorine atom, [F]	5.336
C-H	COc1cnc[c]c1F + hydrogen atom, [H]	4.993
C-H	COc1cn[c]cc1F + hydrogen atom, [H]	4.693
C-H	COc1[c]nccc1F + hydrogen atom, [H]	4.593
C-O	methoxy radical, C[O] + Fc1[c]cncc1	4.369
C-H	[CH2]Oc1cnccc1F + hydrogen atom, [H]	4.266
C-O	methyl radical, [CH3] + [O]c1cnccc1F	2.813

### COc1cnccc1N

bond	radicals formed	enthalpy of homolysis (eV)
C-H	COc1cnc[c]c1N + hydrogen atom, [H]	4.921
C-H	COc1cn[c]cc1N + hydrogen atom, [H]	4.667
C-N	COc1[c]ccnc1 + amino radical, [NH2]	4.607
C-H	COc1[c]nccc1N + hydrogen atom, [H]	4.584
C-O	methoxy radical, C[O] + Nc1[c]cncc1	4.433
C-H	[CH2]Oc1cnccc1N + hydrogen atom, [H]	4.247
N-H	COc1cnccc1[NH] + hydrogen atom, [H]	4.055
C-O	methyl radical, [CH3] + Nc1ccncc1[O]	2.502